Distorted molecules: calculated positions (pm) and forces (nN, ±0.014); atoms in the order of the SMILES, hydrogens last

C#CCc1cccnc1C(C)(C)C:

Energy above the relaxed shape: 91 zJ

atom x y z Fx Fy Fz
C1 -332.1 -192.1 -15.1 -4.117 -7.550 0.385
C2 -275.1 -89.7 -24.7 2.721 3.883 -0.197
C3 -199.3 34.0 -35.0 -2.170 2.230 3.251
C4 -70.8 22.4 -104.3 3.780 -0.960 -0.349
C5 -72.7 8.8 -241.5 1.042 -0.325 -1.338
C6 43.5 -10.2 -318.3 -2.177 1.087 2.609
C7 160.7 -7.9 -247.6 1.453 -0.859 -1.449
N8 172.0 0.0 -116.1 -1.959 0.423 1.612
C9 58.2 13.0 -42.8 0.209 0.115 0.380
C10 78.2 21.5 112.0 3.501 2.248 -3.166
C11 46.4 164.9 155.3 1.687 0.906 2.611
C12 232.8 1.1 143.4 -3.370 -2.485 0.644
C13 -0.3 -80.5 183.2 0.776 -2.581 2.566
H14 -384.9 -291.1 -10.5 1.508 2.986 -0.060
H15 -190.8 80.8 68.1 0.045 -1.223 -1.953
H16 -263.4 105.5 -86.6 0.079 0.143 -0.450
H17 -166.3 10.9 -291.5 -1.254 0.059 -0.559
H18 38.9 -17.2 -423.7 0.121 -0.233 -1.203
H19 252.0 -20.5 -304.0 0.502 0.145 0.268
H20 -55.7 195.4 139.7 -0.604 0.114 -0.098
H21 68.6 175.4 267.4 -0.615 -0.231 -2.330
H22 112.3 238.9 104.7 -0.641 -0.916 0.282
H23 261.2 -100.2 111.5 0.019 0.448 0.214
H24 241.1 6.8 251.9 0.381 0.175 0.016
H25 296.4 69.2 94.1 0.799 1.435 -0.740
H26 25.5 -76.5 290.8 -0.219 0.009 -0.602
H27 25.3 -183.0 151.0 -0.094 0.672 -0.058
H28 -105.9 -71.3 177.5 -1.403 0.285 -0.285

C#CC[C@@H](C=C)S/C=C/N(C)C:

Energy above the relaxed shape: 239 zJ

atom x y z Fx Fy Fz
C1 -354.5 -188.4 253.7 4.472 0.124 -1.256
C2 -243.7 -187.0 212.1 6.814 0.935 -3.199
C3 -99.8 -174.9 152.1 -1.969 -0.967 4.112
C4 -91.4 -207.6 8.0 -2.219 -0.647 -3.669
C5 -165.2 -113.4 -87.4 -0.429 1.871 3.226
C6 -217.0 6.8 -49.2 3.252 -4.303 0.428
S7 78.5 -232.1 -53.1 0.726 1.768 1.025
C8 146.8 -71.3 -8.9 -3.390 -2.097 -8.864
C9 148.8 25.7 -104.4 0.235 -1.626 0.765
N10 209.4 144.6 -89.3 -0.738 4.488 -2.843
C11 150.5 253.4 -179.0 2.955 3.197 4.037
C12 253.5 185.3 41.7 -1.983 3.931 -0.885
H13 -447.1 -193.4 280.0 -7.906 -0.399 2.527
H14 -63.1 -71.1 169.2 -0.143 -1.415 0.286
H15 -38.8 -252.9 207.4 -0.652 2.012 -0.729
H16 -138.6 -304.9 -13.4 0.440 0.033 0.607
H17 -178.1 -151.6 -186.0 -0.015 -0.095 -1.022
H18 -199.9 44.0 49.4 -0.232 0.241 0.717
H19 -255.9 70.1 -119.8 -1.885 2.182 -2.333
H20 176.6 -54.3 82.8 2.492 0.948 7.054
H21 109.0 16.7 -204.6 -0.260 -1.096 0.268
H22 126.2 217.3 -277.4 0.020 -0.401 -0.260
H23 228.2 344.1 -184.7 -2.339 -3.456 -0.163
H24 61.9 300.6 -128.1 0.780 -1.028 -0.970
H25 310.2 283.4 35.3 -1.385 -1.767 -0.028
H26 322.6 113.3 71.3 1.459 -2.009 1.803
H27 163.7 198.1 110.4 1.905 -0.423 -0.635

N[C@@H](Br)CCc1ccccc1:

Energy above the relaxed shape: 54 zJ

atom x y z Fx Fy Fz
N1 -70.5 311.6 92.4 0.132 -1.557 0.129
C2 6.0 191.9 76.0 0.052 2.775 3.830
Br3 207.0 227.8 114.8 -0.439 -0.109 -0.212
C4 -37.7 82.0 170.8 -1.060 -0.137 -1.301
C5 33.0 -52.8 148.2 0.857 1.542 -0.071
C6 20.3 -101.2 7.1 -3.762 -1.508 0.352
C7 121.3 -90.0 -82.3 3.902 0.138 -2.095
C8 112.0 -134.0 -215.0 -3.160 -1.092 0.412
C9 -11.1 -190.0 -258.0 3.157 0.665 -3.347
C10 -116.6 -196.0 -172.4 -2.172 -1.276 1.639
C11 -101.8 -159.5 -40.5 1.177 2.361 2.213
H12 -70.5 345.4 186.9 0.010 -0.113 0.525
H13 -43.5 387.7 33.3 0.401 0.104 -0.652
H14 9.5 166.3 -24.0 0.146 -1.142 -2.982
H15 -146.1 71.0 148.6 0.760 -0.122 0.375
H16 -28.3 114.9 274.2 0.150 0.055 -0.022
H17 139.5 -40.7 173.1 -0.495 -0.123 -0.084
H18 -9.1 -121.5 218.6 -0.412 -0.992 0.513
H19 219.0 -51.7 -51.5 -0.616 0.115 0.161
H20 193.7 -129.7 -283.8 0.646 0.237 -0.166
H21 -20.3 -223.4 -364.7 0.046 0.484 1.946
H22 -212.8 -239.4 -198.1 0.313 0.171 -0.629
H23 -186.3 -160.1 29.2 0.369 -0.473 -0.536

C#C[C@@H](C=C)O/C=C\[C@@H]1CO1:

Energy above the relaxed shape: 57 zJ

atom x y z Fx Fy Fz
C1 161.5 -8.2 281.6 0.009 0.004 0.003
C2 123.2 -68.7 184.7 0.116 0.108 0.166
C3 78.0 -139.3 64.5 -0.081 -2.003 1.332
C4 -16.6 -252.4 92.0 0.398 -0.870 0.853
C5 -52.7 -293.7 213.1 -0.034 -0.059 -0.049
O6 2.7 -60.3 -19.6 2.920 6.023 -4.027
C7 91.5 43.8 -81.4 -2.777 -2.185 1.185
C8 41.9 153.1 -139.3 -0.257 -0.699 0.395
C9 -101.2 185.9 -143.2 -0.204 0.027 0.034
C10 -158.7 259.7 -256.0 0.043 0.021 -0.076
O11 -133.3 325.7 -132.4 0.075 -0.029 -0.003
H12 194.8 45.5 366.9 -0.011 -0.008 -0.012
H13 166.3 -179.1 13.0 0.041 0.049 -0.091
H14 -54.7 -300.6 2.8 0.034 0.056 -0.009
H15 -120.3 -377.0 225.0 -0.078 0.030 0.026
H16 -15.3 -245.3 302.3 0.016 -0.037 -0.021
H17 197.9 23.0 -78.4 -0.305 -0.408 0.220
H18 110.8 222.0 -186.1 0.056 0.012 0.039
H19 -166.6 121.2 -86.1 0.048 -0.015 0.004
H20 -93.8 289.0 -337.6 -0.030 0.006 0.019
H21 -263.3 246.4 -280.6 0.022 -0.023 0.016